Relaxed molecules, calculated positions (Å). Atoms in the order of the SMILES, hydrogens last

25
C10H12O3
O 1.520 -2.581 -3.167
O 0.867 -2.275 -1.914
C -0.284 -1.525 -2.233
C -0.974 -1.248 -0.899
C -0.734 0.255 -0.649
C -0.352 0.621 0.759
C -1.077 1.580 1.463
C -0.720 1.935 2.761
C 0.375 1.336 3.369
C 1.108 0.378 2.675
C 0.747 0.023 1.382
C 0.348 0.582 -1.680
O 0.071 -0.282 -2.783
H 1.797 -1.696 -3.445
H -0.863 -2.058 -2.983
H -0.525 -1.866 -0.124
H -2.032 -1.485 -0.951
H -1.636 0.806 -0.921
H -1.931 2.051 0.993
H -1.296 2.679 3.293
H 0.655 1.609 4.376
H 1.961 -0.095 3.142
H 1.323 -0.727 0.853
H 1.342 0.376 -1.275
H 0.313 1.605 -2.044

Bonds of each atom but hydrogen, with their lengths:
O1: O2 1.446, H14 0.968
O2: O1 1.446, C3 1.410
C3: O2 1.410, C4 1.527, O13 1.405, H15 1.087
C4: C3 1.527, C5 1.542, H16 1.088, H17 1.085
C5: C4 1.542, C6 1.504, C12 1.530, H18 1.091
C6: C5 1.504, C7 1.393, C11 1.398
C7: C6 1.393, C8 1.392, H19 1.083
C8: C7 1.392, C9 1.388, H20 1.081
C9: C8 1.388, C10 1.392, H21 1.080
C10: C9 1.392, C11 1.389, H22 1.081
C11: C6 1.398, C10 1.389, H23 1.084
C12: C5 1.530, O13 1.428, H24 1.093, H25 1.086
O13: C3 1.405, C12 1.428

Aromatic bonds: C6:C7, C6:C11, C7:C8, C8:C9, C9:C10, C10:C11

SMILES: OO[C@H]1C[C@@H](c2ccccc2)CO1


22
C8H11NO2
C -3.788 1.307 0.431
C -2.307 1.601 0.438
O -1.871 2.736 0.394
N -1.499 0.509 0.540
C -0.065 0.614 0.560
C 0.675 -0.535 1.209
C 1.380 -0.822 0.103
C 2.445 -1.779 -0.199
C 3.462 -1.476 -1.212
O 2.396 -2.372 -1.507
C 0.715 0.239 -0.749
H -4.275 1.984 -0.265
H -4.182 1.507 1.426
H -4.017 0.277 0.165
H -1.909 -0.406 0.480
H 0.183 1.605 0.932
H 0.658 -0.936 2.212
H 2.705 -2.475 0.591
H 3.419 -0.527 -1.732
H 4.439 -1.934 -1.128
H 0.073 -0.143 -1.540
H 1.361 1.022 -1.147

Bonds of each atom but hydrogen, with their lengths:
C1: C2 1.510, H12 1.086, H13 1.089, H14 1.088
C2: C1 1.510, O3 1.217, N4 1.362
O3: C2 1.217
N4: C2 1.362, C5 1.438, H15 1.004
C5: N4 1.438, C6 1.513, C11 1.569, H16 1.087
C6: C5 1.513, C7 1.343, H17 1.080
C7: C6 1.343, C8 1.463, C11 1.515
C8: C7 1.463, C9 1.467, O10 1.437, H18 1.084
C9: C8 1.467, O10 1.423, H19 1.083, H20 1.082
O10: C8 1.437, C9 1.423
C11: C5 1.569, C7 1.515, H21 1.088, H22 1.090

Double bonds: C2=O3, C6=C7

SMILES: CC(=O)N[C@H]1C=C([C@@H]2CO2)C1


23
C7H14OS
C -2.764 1.750 -0.529
O -2.125 0.513 -0.312
C -0.969 0.334 -1.116
C 0.203 1.190 -0.643
C 0.607 0.507 0.661
C 0.459 -0.997 0.360
S 2.021 -1.807 -0.067
C 2.816 -1.821 1.547
C -0.471 -1.083 -0.873
H -3.698 1.729 0.027
H -2.164 2.592 -0.176
H -2.983 1.897 -1.591
H -1.231 0.513 -2.165
H 1.008 1.111 -1.376
H -0.041 2.245 -0.529
H 1.612 0.771 0.986
H -0.089 0.787 1.451
H 0.039 -1.531 1.211
H 3.774 -2.321 1.429
H 2.214 -2.375 2.265
H 2.990 -0.811 1.914
H -1.301 -1.770 -0.722
H 0.091 -1.420 -1.747

Bonds of each atom but hydrogen, with their lengths:
C1: O2 1.409, H10 1.087, H11 1.093, H12 1.094
O2: C1 1.409, C3 1.419
C3: O2 1.419, C4 1.526, C9 1.521, H13 1.096
C4: C3 1.526, C5 1.526, H14 1.092, H15 1.089
C5: C4 1.526, C6 1.541, H16 1.089, H17 1.089
C6: C5 1.541, S7 1.811, C9 1.547, H18 1.089
S7: C6 1.811, C8 1.799
C8: S7 1.799, H19 1.087, H20 1.089, H21 1.089
C9: C3 1.521, C6 1.547, H22 1.088, H23 1.092

SMILES: CO[C@H]1CC[C@H](SC)C1


26
C11H12N2O
N 1.695 -3.292 0.652
C 1.343 -2.182 1.355
O 2.165 -1.449 1.872
C -0.119 -1.905 1.411
C -0.633 -1.154 2.608
C -0.513 -0.435 1.305
C -1.724 -0.094 0.544
C -1.806 0.733 -0.509
C -0.704 1.438 -1.176
C 0.588 0.922 -1.299
C 1.556 1.666 -1.962
N 1.337 2.864 -2.508
C 0.096 3.347 -2.403
C -0.941 2.682 -1.765
H 2.663 -3.553 0.640
H 1.010 -3.940 0.318
H -0.783 -2.616 0.940
H -1.624 -1.407 2.953
H 0.100 -0.920 3.364
H 0.334 0.231 1.223
H -2.648 -0.542 0.898
H -2.792 0.938 -0.910
H 0.840 -0.053 -0.911
H 2.560 1.275 -2.061
H -0.077 4.316 -2.855
H -1.925 3.130 -1.720

Bonds of each atom but hydrogen, with their lengths:
N1: C2 1.360, H15 1.003, H16 1.000
C2: N1 1.360, O3 1.217, C4 1.489
O3: C2 1.217
C4: C2 1.489, C5 1.504, C6 1.526, H17 1.081
C5: C4 1.504, C6 1.493, H18 1.079, H19 1.079
C6: C4 1.526, C5 1.493, C7 1.470, H20 1.081
C7: C6 1.470, C8 1.341, H21 1.086
C8: C7 1.341, C9 1.468, H22 1.084
C9: C8 1.468, C10 1.397, C14 1.397
C10: C9 1.397, C11 1.389, H23 1.079
C11: C10 1.389, N12 1.335, H24 1.082
N12: C11 1.335, C13 1.336
C13: N12 1.336, C14 1.387, H25 1.083
C14: C9 1.397, C13 1.387, H26 1.082

Double bonds: C2=O3, C7=C8
Aromatic bonds: C9:C10, C9:C14, C10:C11, C11:N12, N12:C13, C13:C14

SMILES: NC(=O)[C@H]1C[C@@H]1/C=C\c1ccncc1


29
C14H14O
C -0.549 -2.811 3.101
C -0.073 -2.716 1.998
C 0.474 -2.597 0.644
C -0.558 -2.097 -0.327
C -0.444 -0.976 -1.039
O 0.710 -0.210 -0.984
C 0.850 0.696 0.042
C -0.042 0.807 1.101
C 0.200 1.759 2.089
C 1.314 2.585 2.027
C 2.200 2.459 0.959
C 1.971 1.518 -0.034
C -1.456 -0.480 -1.988
C -1.626 1.005 -2.206
C -1.018 0.161 -3.281
H -0.955 -2.896 4.079
H 0.837 -3.577 0.328
H 1.332 -1.926 0.656
H -1.464 -2.678 -0.438
H -0.904 0.160 1.162
H -0.492 1.845 2.915
H 1.494 3.318 2.799
H 3.071 3.095 0.898
H 2.645 1.406 -0.872
H -2.354 -1.079 -2.025
H -0.970 1.665 -1.660
H -2.633 1.366 -2.344
H 0.046 0.254 -3.440
H -1.605 -0.055 -4.160

Bonds of each atom but hydrogen, with their lengths:
C1: C2 1.205, H16 1.062
C2: C1 1.205, C3 1.465
C3: C2 1.465, C4 1.503, H17 1.092, H18 1.089
C4: C3 1.503, C5 1.333, H19 1.082
C5: C4 1.333, O6 1.386, C13 1.473
O6: C5 1.386, C7 1.376
C7: O6 1.376, C8 1.389, C12 1.392
C8: C7 1.389, C9 1.393, H20 1.080
C9: C8 1.393, C10 1.388, H21 1.081
C10: C9 1.388, C11 1.393, H22 1.080
C11: C10 1.393, C12 1.387, H23 1.080
C12: C7 1.392, C11 1.387, H24 1.081
C13: C5 1.473, C14 1.511, C15 1.508, H25 1.080
C14: C13 1.511, C15 1.496, H26 1.079, H27 1.079
C15: C13 1.508, C14 1.496, H28 1.080, H29 1.079

Double bond: C4=C5
Triple bond: C1#C2
Aromatic bonds: C7:C8, C7:C12, C8:C9, C9:C10, C10:C11, C11:C12

SMILES: C#CC/C=C(\Oc1ccccc1)C1CC1


22
C7H9F3O3
C -2.897 2.158 -2.992
C -1.631 1.574 -2.559
C -0.582 1.092 -2.210
C 0.688 0.505 -1.777
O 0.521 -0.758 -1.138
C -0.166 -0.680 0.071
O 0.591 -0.029 1.075
C 1.688 -0.763 1.487
O 1.303 -1.902 2.270
C 1.171 -1.687 3.588
F 2.334 -1.351 4.160
F 0.310 -0.711 3.875
F 0.743 -2.804 4.149
H -2.725 3.119 -3.473
H -3.558 2.317 -2.143
H -3.399 1.505 -3.702
H 1.326 0.312 -2.635
H 1.205 1.195 -1.108
H -1.079 -0.094 -0.024
H -0.385 -1.705 0.363
H 2.320 -0.106 2.075
H 2.227 -1.189 0.645

Bonds of each atom but hydrogen, with their lengths:
C1: C2 1.460, H14 1.088, H15 1.088, H16 1.087
C2: C1 1.460, C3 1.206
C3: C2 1.206, C4 1.465
C4: C3 1.465, O5 1.425, H17 1.086, H18 1.091
O5: C4 1.425, C6 1.393
C6: O5 1.393, O7 1.416, H19 1.089, H20 1.088
O7: C6 1.416, C8 1.383
C8: O7 1.383, O9 1.435, H21 1.085, H22 1.087
O9: C8 1.435, C10 1.342
C10: O9 1.342, F11 1.339, F12 1.333, F13 1.321
F11: C10 1.339
F12: C10 1.333
F13: C10 1.321

Triple bond: C2#C3

SMILES: CC#CCOCOCOC(F)(F)F